**Calculated conformers (isolated molecules, atoms numbered as in the SMILES, hydrogens last, ±0.1 kcal/mol)**

N[C@@](O)(Cc1ccc(F)cc1)C(=O)O:

conformer: shape | energy above the lowest (kcal/mol)
1: H15-N1-C2-O3 -78°; N1-C2-O3-H17 -142°; N1-C2-C4-C5 -57°; C2-C4-C5-C6 102°; N1-C2-C12-O13 152°; hydrogen bond O3-H···O13 2.11 Å; hydrogen bond O14-H···N1 2.00 Å | 0.00
2: H15-N1-C2-O3 -77°; N1-C2-O3-H17 -142°; N1-C2-C4-C5 176°; C2-C4-C5-C6 85°; N1-C2-C12-O13 146°; hydrogen bond O3-H···O13 2.10 Å; hydrogen bond O14-H···N1 2.05 Å | 0.83
3: H15-N1-C2-O3 -82°; N1-C2-O3-H17 -148°; N1-C2-C4-C5 57°; C2-C4-C5-C6 84°; N1-C2-C12-O13 158°; hydrogen bond O3-H···O13 2.17 Å; hydrogen bond O14-H···N1 2.00 Å | 1.04
4: H15-N1-C2-O3 150°; N1-C2-O3-H17 -22°; N1-C2-C4-C5 178°; C2-C4-C5-C6 84°; N1-C2-C12-O13 -49°; hydrogen bond O14-H···O3 1.95 Å | 1.72
5: H15-N1-C2-O3 -65°; N1-C2-O3-H17 -86°; N1-C2-C4-C5 -60°; C2-C4-C5-C6 -79°; N1-C2-C12-O13 93°; hydrogen bond O3-H···O13 2.13 Å | 2.14

N[C@@](O)(Cc1ccc(F)cc1)C(F)(F)F:

1: H16-N1-C2-O3 -73°; N1-C2-O3-H18 -39°; N1-C2-C4-C5 -50°; C2-C4-C5-C6 -77°; N1-C2-C12-F13 -57° | 0.00
2: H16-N1-C2-O3 52°; N1-C2-O3-H18 178°; N1-C2-C4-C5 -175°; C2-C4-C5-C6 83°; N1-C2-C12-F13 48° | 0.37
3: H16-N1-C2-O3 -173°; N1-C2-O3-H18 39°; N1-C2-C4-C5 53°; C2-C4-C5-C6 -84°; N1-C2-C12-F13 180° | 1.35
4: H16-N1-C2-O3 72°; N1-C2-O3-H18 29°; N1-C2-C4-C5 179°; C2-C4-C5-C6 -108°; N1-C2-C12-F13 169° | 2.33
5: H16-N1-C2-O3 57°; N1-C2-O3-H18 180°; N1-C2-C4-C5 66°; C2-C4-C5-C6 107°; N1-C2-C12-F13 178° | 2.93

N[C@@](O)(Cc1ccc(F)cc1)C1CCC1:

1: H16-N1-C2-O3 -51°; N1-C2-O3-H18 -52°; N1-C2-C4-C5 -54°; C2-C4-C5-C6 97°; N1-C2-C12-C13 176° | 0.00
2: H16-N1-C2-O3 -63°; N1-C2-O3-H18 -177°; N1-C2-C4-C5 -176°; C2-C4-C5-C6 -96°; N1-C2-C12-C13 51° | 0.03
3: H16-N1-C2-O3 61°; N1-C2-O3-H18 53°; N1-C2-C4-C5 -66°; C2-C4-C5-C6 -91°; N1-C2-C12-C13 62° | 0.51
4: H16-N1-C2-O3 -44°; N1-C2-O3-H18 -57°; N1-C2-C4-C5 70°; C2-C4-C5-C6 106°; N1-C2-C12-C13 68° | 0.73
5: H16-N1-C2-O3 67°; N1-C2-O3-H18 176°; N1-C2-C4-C5 71°; C2-C4-C5-C6 109°; N1-C2-C12-C13 67° | 0.93